Conformers, calculated (isolated molecules, atoms numbered as in the SMILES, hydrogens last, ±0.004 eV)

**C[C@@H]1CCC[C@H](NC(=O)c2ccnnc2)C1**

conformer,shape,relative energy (eV)
1,C5-C6-N7-C8 82°; C6-N7-C8-O9 -1°; N7-C8-C10-C11 -160°; C1 on C2 equatorial; N7 on C6 equatorial,0.000
2,C5-C6-N7-C8 150°; C6-N7-C8-O9 -2°; N7-C8-C10-C11 159°; C1 on C2 equatorial; N7 on C6 equatorial,0.003
3,C5-C6-N7-C8 80°; C6-N7-C8-O9 0°; N7-C8-C10-C11 23°; C1 on C2 equatorial; N7 on C6 equatorial,0.034
4,C5-C6-N7-C8 162°; C6-N7-C8-O9 0°; N7-C8-C10-C11 159°; C1 on C2 axial; N7 on C6 axial,0.148
5,C5-C6-N7-C8 156°; C6-N7-C8-O9 151°; N7-C8-C10-C11 140°; C1 on C2 equatorial; N7 on C6 equatorial,0.169

**CS(=O)(=O)c1cccc(CCBr)c1**

conformer,shape,relative energy (eV)
1,C1-S2-C5-C6 95°; C8-C9-C10-C11 -78°; C9-C10-C11-Br12 -65°,0.000
2,C1-S2-C5-C6 84°; C8-C9-C10-C11 -105°; C9-C10-C11-Br12 65°,0.006
3,C1-S2-C5-C6 -91°; C8-C9-C10-C11 -91°; C9-C10-C11-Br12 180°,0.010
4,C1-S2-C5-C6 88°; C8-C9-C10-C11 98°; C9-C10-C11-Br12 -68°,0.013
5,C1-S2-C5-C6 -87°; C8-C9-C10-C11 88°; C9-C10-C11-Br12 -180°,0.018